## Tautomeric equilibria, calculated (gas phase, 298.15 K, from a machine-learned potential, ±1.9 kJ/mol)

{"tautomer_a": "O=C1CCC(F)CC1S", "tautomer_b": "OC1CCC(F)C=C1S", "delta_h_a_to_b_kj_per_mol": 51.9, "delta_g_a_to_b_kj_per_mol": 51.8}
{"tautomer_a": "O=C1CCC(F)CC1S", "tautomer_b": "OC1CCC(F)CC1=S", "delta_h_a_to_b_kj_per_mol": 35.7, "delta_g_a_to_b_kj_per_mol": 38.1}
{"tautomer_a": "O=C1CCC(F)CC1S", "tautomer_b": "OC1=C(S)CC(F)CC1", "delta_h_a_to_b_kj_per_mol": 16.9, "delta_g_a_to_b_kj_per_mol": 17.6}
{"tautomer_a": "O=C1CCC(F)CC1S", "tautomer_b": "OC1=CCC(F)CC1S", "delta_h_a_to_b_kj_per_mol": 35.3, "delta_g_a_to_b_kj_per_mol": 36.9}
{"tautomer_a": "Cc1ccc(COC(=O)OCC(N)=O)cc1", "tautomer_b": "Cc1ccc(COC(=O)OC=C(N)O)cc1", "delta_h_a_to_b_kj_per_mol": 104.9, "delta_g_a_to_b_kj_per_mol": 105.2}
{"tautomer_a": "Cc1ccc(COC(=O)OCC(N)=O)cc1", "tautomer_b": "Cc1ccc(COC(=O)OCC(=N)O)cc1", "delta_h_a_to_b_kj_per_mol": 53.9, "delta_g_a_to_b_kj_per_mol": 54.0}
{"tautomer_a": "CC(C)CNC(=O)CCl", "tautomer_b": "CC(C)CN=C(O)CCl", "delta_h_a_to_b_kj_per_mol": 69.5, "delta_g_a_to_b_kj_per_mol": 71.3}
{"tautomer_a": "CC(C)CNC(=O)CCl", "tautomer_b": "CC(C)CNC(O)=CCl", "delta_h_a_to_b_kj_per_mol": 99.8, "delta_g_a_to_b_kj_per_mol": 101.1}
{"tautomer_a": "CC(=C[N+](=O)[O-])CC#N", "tautomer_b": "CC(=C=[N+]([O-])O)CC#N", "delta_h_a_to_b_kj_per_mol": 153.4, "delta_g_a_to_b_kj_per_mol": 147.8}
{"tautomer_a": "O=[N+]([O-])C1CCCO1", "tautomer_b": "[O-][NH+](O)C1=CCCO1", "delta_h_a_to_b_kj_per_mol": 159.6, "delta_g_a_to_b_kj_per_mol": 157.3}
{"tautomer_a": "O=[N+]([O-])C1CCCO1", "tautomer_b": "[O-][N+](O)=C1CCCO1", "delta_h_a_to_b_kj_per_mol": 63.7, "delta_g_a_to_b_kj_per_mol": 62.8}
{"tautomer_a": "CC(=O)OCc1ccc(C)cc1", "tautomer_b": "C=C(O)OCc1ccc(C)cc1", "delta_h_a_to_b_kj_per_mol": 109.1, "delta_g_a_to_b_kj_per_mol": 110.3}
{"tautomer_a": "Nc1ccc(C=C=O)cc1", "tautomer_b": "Nc1ccc(C#CO)cc1", "delta_h_a_to_b_kj_per_mol": 124.9, "delta_g_a_to_b_kj_per_mol": 120.9}
{"tautomer_a": "C=CC1CCC(C=O)CC1", "tautomer_b": "C=CC1CCC(=CO)CC1", "delta_h_a_to_b_kj_per_mol": 32.8, "delta_g_a_to_b_kj_per_mol": 33.5}
{"tautomer_a": "C=CCCC(=O)OC(C=C)CC(C)=O", "tautomer_b": "C=CCCC(=O)OC(C=C)CC(=C)O", "delta_h_a_to_b_kj_per_mol": 42.0, "delta_g_a_to_b_kj_per_mol": 50.8}
{"tautomer_a": "C=CCCC(=O)OC(C=C)CC(C)=O", "tautomer_b": "C=CCCC(=O)OC(C=C)C=C(C)O", "delta_h_a_to_b_kj_per_mol": 23.2, "delta_g_a_to_b_kj_per_mol": 29.5}
{"tautomer_a": "C=CCCC(=O)OC(C=C)CC(C)=O", "tautomer_b": "C=CCC=C(O)OC(C=C)CC(=C)O", "delta_h_a_to_b_kj_per_mol": 160.7, "delta_g_a_to_b_kj_per_mol": 164.2}
{"tautomer_a": "C=CCCC(=O)OC(C=C)CC(C)=O", "tautomer_b": "C=CCC=C(O)OC(C=C)CC(C)=O", "delta_h_a_to_b_kj_per_mol": 105.2, "delta_g_a_to_b_kj_per_mol": 109.6}
{"tautomer_a": "COc1cc(S)nc(F)n1", "tautomer_b": "COc1cc(=S)nc(F)[nH]1", "delta_h_a_to_b_kj_per_mol": 76.2, "delta_g_a_to_b_kj_per_mol": 76.1}
{"tautomer_a": "COc1cc(S)nc(F)n1", "tautomer_b": "COc1cc(=S)[nH]c(F)n1", "delta_h_a_to_b_kj_per_mol": 26.1, "delta_g_a_to_b_kj_per_mol": 26.9}
{"tautomer_a": "COc1cc(S)nc(F)n1", "tautomer_b": "COC1=NC(F)=NC(=S)C1", "delta_h_a_to_b_kj_per_mol": 85.3, "delta_g_a_to_b_kj_per_mol": 84.7}
{"tautomer_a": "CC(=O)NC(O)C(=O)OCC(=O)O", "tautomer_b": "C=C(O)NC(O)=C(O)OC=C(O)O", "delta_h_a_to_b_kj_per_mol": 309.1, "delta_g_a_to_b_kj_per_mol": 309.9}
{"tautomer_a": "CC(=O)NC(O)C(=O)OCC(=O)O", "tautomer_b": "C=C(O)NC(O)C(=O)OCC(=O)O", "delta_h_a_to_b_kj_per_mol": 111.2, "delta_g_a_to_b_kj_per_mol": 111.0}
{"tautomer_a": "CC(=O)NC(O)C(=O)OCC(=O)O", "tautomer_b": "CC(=O)N=C(O)C(O)OC=C(O)O", "delta_h_a_to_b_kj_per_mol": 159.0, "delta_g_a_to_b_kj_per_mol": 158.0}
{"tautomer_a": "CC(=O)NC(O)C(=O)OCC(=O)O", "tautomer_b": "C=C(O)NC(O)C(=O)OC=C(O)O", "delta_h_a_to_b_kj_per_mol": 219.4, "delta_g_a_to_b_kj_per_mol": 215.3}
{"tautomer_a": "CSC(Br)NC(=O)c1ccccc1", "tautomer_b": "CSC(Br)N=C(O)c1ccccc1", "delta_h_a_to_b_kj_per_mol": 44.3, "delta_g_a_to_b_kj_per_mol": 46.3}